# Calculated bonds broken and formed (isolated molecules, 298.15 K, bond dissociation enthalpies in kJ/mol, ±2 kJ/mol)

O=c1cc(CF)oc2ccccc12 + hydrogen, [H][H] → fluoromethane, CF + O=c1ccoc2ccccc12
Broken: C-C in O=c1cc(CF)oc2ccccc12 437, H-H in hydrogen, [H][H] 435
Formed: C-H in fluoromethane, CF 423, C-H in O=c1ccoc2ccccc12 471
ΔH = 872 - 894 = -22 kJ/mol

OCCC[SiH3] + hydrogen, [H][H] → methanol, CO + CC[SiH3]
Broken: C-C in OCCC[SiH3] 352, H-H in hydrogen, [H][H] 435
Formed: C-H in methanol, CO 402, C-H in CC[SiH3] 413
ΔH = 787 - 815 = -28 kJ/mol

COC1CCCC(S)O1 + hydrogen, [H][H] → OC1CCCC(S)O1 + methane, C
Broken: O-C in COC1CCCC(S)O1 347, H-H in hydrogen, [H][H] 435
Formed: O-H in OC1CCCC(S)O1 442, C-H in methane, C 438
ΔH = 782 - 880 = -98 kJ/mol

CC([SiH3])OS(C)(=O)=O + ammonia, N → CS(N)(=O)=O + CC(O)[SiH3]
Broken: S-O in CC([SiH3])OS(C)(=O)=O 306, N-H in ammonia, N 449
Formed: S-N in CS(N)(=O)=O 328, O-H in CC(O)[SiH3] 403
ΔH = 755 - 731 = 24 kJ/mol